Electron affinities of radicals (computed, isolated molecules, 298.15 K, machine-learned potential, ±2 kJ/mol)

radical: anion, electron affinity (kJ/mol)
- [CH2]C(=O)NC1C=CCCC1S(C)(=O)=O: [CH2-]C(=O)NC1C=CCCC1S(C)(=O)=O, 213.8
- CC(=O)[N]C1C=CCCC1S(C)(=O)=O: CC(=O)[N-]C1C=CCCC1S(C)(=O)=O, 321.2
- CC(=O)NC1C=CCC[C]1S(C)(=O)=O: CC(=O)NC1C=CCC[C-]1S(C)(=O)=O, 220.5
- [CH2]S(=O)(=O)C1CCC=CC1NC(C)=O: [CH2-]S(=O)(=O)C1CCC=CC1NC(C)=O, 254.5